Electron affinities of radicals, calculated (isolated molecules, 298.15 K, from a machine-learned potential, ±2 kJ/mol):

| radical | anion | electron affinity (kJ/mol) |
| --- | --- | --- |
| [CH2]C(=O)c1ccnc(CO)c1 | [CH2-]C(=O)c1ccnc(CO)c1 | 245 |
| CC(=O)c1ccnc(C[O])c1 | CC(=O)c1ccnc(C[O-])c1 | 237 |